Computed electron affinities of radicals (gas phase, 298.15 K, from a machine-learned potential, ±0.02 eV)

radical: anion; electron affinity (eV)
- C=CC(OCC=C[CH]C(=O)O)P(C)C: C=CC(OCC=C[CH-]C(=O)O)P(C)C; 2.158
- C=CC(OCC=CCC([O])=O)P(C)C: C=CC(OCC=CCC(=O)[O-])P(C)C; 3.908
- CN(C)[CH]S(C)(=O)=O: CN(C)[CH-]S(C)(=O)=O; 1.529
- [CH2]S(=O)(=O)CN(C)C: [CH2-]S(=O)(=O)CN(C)C; 2.277